**Computed vibrations (isolated molecules, harmonic)**

COCN(C)[C@H]1CO[C@]2(Cl)[C@H]1[C@H](CCO)NC[C@]2(Cl)OC(F)(F)F, C13H21Cl2F3N2O4

Frequencies (harmonic, cm-1): 31, 40, 45, 56, 59, 66, 84, 109, 116, 139, 151, 164, 184, 195, 196, 207, 213, 218, 233, 237, 241, 246, 283, 292, 312, 335, 355, 369, 387, 399, 420, 443, 457, 470, 504, 530, 552, 583, 604, 628, 631, 689, 696, 711, 733, 779, 797, 837, 856, 884, 896, 926, 954, 975, 983, 995, 1008, 1032, 1053, 1066, 1080, 1089, 1101, 1106, 1126, 1132, 1133, 1142, 1164, 1175, 1184, 1186, 1211, 1223, 1225, 1230, 1238, 1246, 1250, 1261, 1272, 1276, 1288, 1299, 1310, 1334, 1353, 1362, 1372, 1375, 1381, 1400, 1405, 1417, 1426, 1453, 1463, 1482, 1484, 1500, 1501, 1506, 1510, 1516, 1518, 1521, 1526, 1530, 2991, 3003, 3007, 3019, 3042, 3046, 3054, 3062, 3074, 3074, 3082, 3085, 3092, 3096, 3128, 3131, 3134, 3137, 3144, 3535, 3864
Zero-point energy: 225.5 kcal/mol
Entropy at 298.15 K (vibrations below 60 cm^-1 counted as 60): 689.7 J/(mol K)
Rotational constants (GHz): 0.318, 0.148, 0.129

COCN(C)[C@H]1CO[C@]2(Cl)[C@H]1[C@@H](CCO)NC[C@@]2(Cl)OC(F)(F)F, C13H21Cl2F3N2O4

Frequencies (harmonic, cm-1): 34, 37, 42, 52, 54, 76, 102, 113, 115, 130, 140, 171, 172, 190, 198, 214, 216, 227, 237, 238, 256, 261, 276, 330, 340, 349, 362, 380, 401, 424, 426, 437, 459, 480, 504, 532, 561, 569, 614, 626, 629, 654, 688, 728, 788, 812, 844, 864, 882, 901, 913, 928, 950, 965, 992, 1014, 1020, 1024, 1060, 1079, 1089, 1100, 1109, 1113, 1118, 1129, 1156, 1161, 1167, 1176, 1181, 1190, 1196, 1214, 1214, 1229, 1244, 1255, 1262, 1268, 1274, 1284, 1291, 1310, 1323, 1329, 1349, 1366, 1374, 1378, 1386, 1397, 1408, 1426, 1438, 1459, 1463, 1476, 1488, 1491, 1502, 1505, 1515, 1516, 1517, 1518, 1533, 1540, 2892, 2956, 2973, 2988, 3000, 3018, 3024, 3038, 3058, 3064, 3083, 3095, 3097, 3109, 3124, 3138, 3150, 3152, 3155, 3531, 3728
Zero-point energy: 225.7 kcal/mol
Entropy at 298.15 K (vibrations below 60 cm^-1 counted as 60): 683.7 J/(mol K)
Rotational constants (GHz): 0.301, 0.146, 0.123

COCN(C)[C@H]1CO[C@]2(Cl)[C@@H]1[C@H](CCO)NC[C@]2(Cl)OC(F)(F)F, C13H21Cl2F3N2O4

Frequencies (harmonic, cm-1): 27, 38, 55, 61, 70, 88, 95, 100, 110, 126, 134, 157, 172, 183, 196, 201, 205, 216, 221, 232, 246, 263, 288, 312, 316, 327, 358, 382, 413, 424, 426, 447, 459, 487, 511, 526, 549, 561, 575, 618, 626, 654, 661, 699, 714, 767, 806, 818, 861, 897, 928, 946, 984, 988, 993, 1010, 1032, 1046, 1062, 1077, 1088, 1102, 1110, 1121, 1125, 1137, 1148, 1152, 1155, 1165, 1186, 1190, 1194, 1200, 1222, 1230, 1239, 1247, 1260, 1274, 1278, 1295, 1301, 1318, 1325, 1345, 1352, 1367, 1377, 1378, 1384, 1403, 1421, 1434, 1440, 1451, 1470, 1478, 1485, 1499, 1502, 1504, 1510, 1513, 1518, 1518, 1520, 1540, 2935, 2968, 3003, 3026, 3032, 3040, 3047, 3061, 3062, 3064, 3078, 3081, 3085, 3087, 3101, 3119, 3132, 3145, 3153, 3516, 3738
Zero-point energy: 225.4 kcal/mol
Entropy at 298.15 K (vibrations below 60 cm^-1 counted as 60): 687.6 J/(mol K)
Rotational constants (GHz): 0.306, 0.167, 0.145

COc1cnncc1/C=N/OC(F)F, C7H7F2N3O2

Frequencies (harmonic, cm-1): 18, 45, 72, 95, 101, 150, 183, 200, 245, 259, 302, 321, 410, 483, 493, 518, 581, 587, 603, 642, 715, 782, 831, 904, 905, 960, 980, 1007, 1041, 1077, 1128, 1166, 1179, 1183, 1192, 1206, 1220, 1312, 1323, 1357, 1388, 1396, 1407, 1481, 1502, 1510, 1516, 1595, 1622, 1674, 3040, 3117, 3151, 3170, 3175, 3207, 3214
Zero-point energy: 92.8 kcal/mol
Entropy at 298.15 K (vibrations below 60 cm^-1 counted as 60): 477.7 J/(mol K)
Rotational constants (GHz): 1.392, 0.291, 0.249

CC(C)C(=S)Cc1ccc(C#N)cc1, C12H13NS

Frequencies (harmonic, cm-1): 23, 35, 44, 60, 114, 141, 208, 222, 233, 255, 264, 288, 349, 396, 408, 422, 462, 516, 548, 556, 632, 655, 685, 717, 766, 833, 856, 862, 887, 937, 938, 976, 978, 994, 1041, 1054, 1095, 1128, 1140, 1176, 1199, 1212, 1216, 1227, 1288, 1316, 1321, 1338, 1352, 1390, 1403, 1423, 1443, 1483, 1491, 1494, 1507, 1516, 1545, 1612, 1658, 2281, 3024, 3037, 3044, 3047, 3116, 3120, 3121, 3124, 3133, 3182, 3186, 3209, 3211
Zero-point energy: 137.5 kcal/mol
Entropy at 298.15 K (vibrations below 60 cm^-1 counted as 60): 497.0 J/(mol K)
Rotational constants (GHz): 1.262, 0.296, 0.279

N#CCNC(=O)c1cccc(C(=O)O)c1, C10H8N2O3

Frequencies (harmonic, cm-1): 21, 41, 53, 61, 102, 138, 179, 219, 261, 297, 328, 343, 368, 421, 434, 470, 495, 538, 593, 616, 639, 680, 694, 744, 776, 794, 843, 872, 917, 948, 970, 1017, 1017, 1023, 1076, 1113, 1125, 1169, 1188, 1217, 1281, 1311, 1328, 1348, 1390, 1394, 1462, 1472, 1514, 1551, 1635, 1656, 1749, 1799, 2297, 3091, 3146, 3198, 3200, 3214, 3225, 3643, 3779
Zero-point energy: 106.5 kcal/mol
Entropy at 298.15 K (vibrations below 60 cm^-1 counted as 60): 490.4 J/(mol K)
Rotational constants (GHz): 1.172, 0.295, 0.254